Proton affinities (calculated, gas phase, 298.15 K, ±0.5 kcal/mol)

CC#CCC(OC(C)=O)OC(F)(F)F

ion formed: atom, proton affinity (kcal/mol)
CC#CCC(OC(C)=[OH+])OC(F)(F)F: O, 198.7
CC#CCC(OC(F)(F)F)[OH+]C(C)=O: O, 180.4

CC(=O)N1CC(C(C)C)CC1=O

CC(=[OH+])N1CC(C(C)C)CC1=O: O, 214.5
CC(=O)N1CC(C(C)C)CC1=[OH+]: O, 213.9

CC(C)C1CCCCC1O

CC(C)C1CCCCC1[OH2+]: O, 197.0

C#CCC(=O)NCC(N)=O

C#CCC(=[OH+])NCC(N)=O: O, 218.7
C#CCC(=O)NCC(N)=[OH+]: O, 218.5

CCC(N)C(=O)NC

CCC([NH3+])C(=O)NC: N, 224.5
CCC(N)C(=[OH+])NC: O, 223.1

C=C(C=Cc1ccncc1)OC(C)=O

C=C(C=Cc1cc[nH+]cc1)OC(C)=O: N, 229.3
C=C(C=Cc1ccncc1)OC(C)=[OH+]: O, 197.8
C=C(C=Cc1ccncc1)[OH+]C(C)=O: O, 184.0

CS(=O)(=O)C1CN(Cc2ccccc2)CCO1

CS(=O)(=O)C1C[NH+](Cc2ccccc2)CCO1: N, 233.3
CS(=O)(=O)C1CN(Cc2ccccc2)CC[OH+]1: O, 195.7